Relaxed molecules, calculated positions (bohr). Atoms in the order of the SMILES, hydrogens last

25
C9H13NO2
C 4.554 8.625 3.972
O 4.012 6.019 3.896
C 3.652 5.179 1.386
C 3.224 2.400 1.412
C 1.253 1.275 0.285
C 0.865 -1.428 0.255
C -1.120 -2.545 -0.891
C -1.430 -5.257 -0.855
C -3.305 -6.619 -1.911
C -5.465 -5.561 -3.347
N -7.154 -7.338 -4.144
O -5.754 -3.328 -3.840
H 6.268 9.062 2.900
H 2.990 9.737 3.201
H 4.839 9.134 5.941
H 2.040 6.152 0.519
H 5.340 5.637 0.265
H 4.624 1.274 2.396
H -0.152 2.424 -0.668
H 2.259 -2.586 1.217
H -2.526 -1.431 -1.865
H 0.025 -6.303 0.144
H -3.254 -8.652 -1.702
H -8.732 -6.729 -4.999
H -7.055 -9.137 -3.563

Bonds of each atom but hydrogen, with their lengths:
C1: O2 2.663, H13 2.068, H14 2.068, H15 2.054
O2: C1 2.663, C3 2.671
C3: O2 2.671, C4 2.812, H16 2.073, H17 2.077
C4: C3 2.812, C5 2.534, H18 2.048
C5: C4 2.534, C6 2.731, H19 2.050
C6: C5 2.731, C7 2.550, H20 2.052
C7: C6 2.550, C8 2.730, H21 2.041
C8: C7 2.730, C9 2.547, H22 2.052
C9: C8 2.547, C10 2.801, H23 2.044
C10: C9 2.801, N11 2.578, O12 2.305
N11: C10 2.578, H24 1.895, H25 1.893
O12: C10 2.305

Double bonds: C4=C5, C6=C7, C8=C9, C10=O12

C4=C5 E: C3 and C6 on opposite sides
C6=C7 E: C5 and C8 on opposite sides
C8=C9 Z: C7 and C10 on the same side

SMILES: COC/C=C/C=C/C=C\C(N)=O

24
C6H15N3
C -4.061 3.904 -3.102
N -2.392 2.174 -1.803
C -0.174 1.415 -3.217
C -3.057 1.323 0.542
N -2.253 -0.451 1.979
C -0.366 -2.247 1.168
N 2.216 -1.358 1.575
C 2.642 -0.782 4.227
C 3.972 -3.288 0.733
H -3.021 5.573 -3.723
H -5.571 4.497 -1.843
H -4.911 3.021 -4.762
H 0.543 3.066 -4.224
H -0.607 -0.043 -4.616
H 1.281 0.757 -1.927
H -4.608 2.437 1.307
H -0.685 -3.980 2.272
H -0.545 -2.754 -0.829
H 1.302 0.644 4.845
H 2.407 -2.465 5.429
H 4.556 -0.068 4.466
H 3.688 -3.667 -1.273
H 5.903 -2.633 1.005
H 3.738 -5.077 1.771

Bonds of each atom but hydrogen, with their lengths:
C1: N2 2.732, H10 2.062, H11 2.053, H12 2.063
N2: C1 2.732, C3 2.738, C4 2.582
C3: N2 2.738, H13 2.063, H14 2.067, H15 2.053
C4: N2 2.582, N5 2.420, H16 2.057
N5: C4 2.420, C6 2.728
C6: N5 2.728, N7 2.761, H17 2.079, H18 2.068
N7: C6 2.761, C8 2.747, C9 2.742
C8: N7 2.747, H19 2.052, H20 2.081, H21 2.057
C9: N7 2.742, H22 2.061, H23 2.057, H24 2.082

Double bond: C4=N5

C4=N5 Z: N2 and C6 on the same side

SMILES: CN(C)/C=N\CN(C)C

23
C7H12N2O2
C 3.961 1.478 -6.274
C 3.213 -0.209 -4.544
N 1.945 -2.452 -5.066
C 3.862 0.098 -1.803
O 1.702 -0.230 -0.215
C -0.098 1.613 -0.500
C -2.007 1.751 1.138
N -2.206 0.099 3.178
C -4.168 0.207 4.858
C -4.090 -1.732 6.944
O -5.865 1.743 4.665
H 3.578 1.220 -8.263
H 5.025 3.120 -5.705
H 0.774 -2.993 -3.665
H 1.080 -2.497 -6.760
H 4.715 1.943 -1.473
H 5.172 -1.376 -1.216
H 0.080 2.869 -2.098
H -3.492 3.130 0.970
H -0.826 -1.182 3.420
H -4.409 -0.776 8.733
H -2.316 -2.766 7.021
H -5.632 -3.062 6.656

Bonds of each atom but hydrogen, with their lengths:
C1: C2 2.530, H12 2.042, H13 2.038
C2: C1 2.530, N3 2.629, C4 2.833
N3: C2 2.629, H14 1.904, H15 1.903
C4: C2 2.833, O5 2.701, H16 2.059, H17 2.058
O5: C4 2.701, C6 2.592
C6: O5 2.592, C7 2.519, H18 2.040
C7: C6 2.519, N8 2.633, H19 2.033
N8: C7 2.633, C9 2.585, H20 1.898
C9: N8 2.585, C10 2.849, O11 2.297
C10: C9 2.849, H21 2.053, H22 2.055, H23 2.057
O11: C9 2.297

Double bonds: C1=C2, C6=C7, C9=O11

C6=C7 Z: O5 and N8 on the same side

SMILES: C=C(N)CO/C=C\NC(C)=O

22
C6H10F2NO2P
C 5.875 0.499 -1.966
P 5.172 2.909 0.405
C 4.412 5.628 -1.621
C 1.957 2.025 1.229
N 1.138 -0.173 0.681
O -1.340 -0.463 1.731
C -2.476 -2.624 0.935
O -1.639 -4.084 -0.570
C -4.965 -2.928 2.291
C -6.868 -4.215 0.612
F -7.582 -2.612 -1.260
F -8.971 -4.762 1.979
H 6.079 -1.329 -1.048
H 7.663 0.987 -2.863
H 4.393 0.361 -3.387
H 6.167 6.351 -2.417
H 3.131 5.122 -3.150
H 3.570 7.125 -0.488
H 0.800 3.346 2.305
H -4.641 -4.108 3.948
H -5.711 -1.118 2.914
H -6.171 -5.942 -0.254

Bonds of each atom but hydrogen, with their lengths:
C1: P2 3.453, H13 2.056, H14 2.059, H15 2.058
P2: C1 3.453, C3 3.475, C4 3.435
C3: P2 3.475, H16 2.058, H17 2.058, H18 2.058
C4: P2 3.435, N5 2.409, H19 2.059
N5: C4 2.409, O6 2.707
O6: N5 2.707, C7 2.568
C7: O6 2.568, O8 2.258, C9 2.851
O8: C7 2.258
C9: C7 2.851, C10 2.845, H20 2.060, H21 2.054
C10: C9 2.845, F11 2.566, F12 2.567, H22 2.054
F11: C10 2.566
F12: C10 2.567

Double bonds: C4=N5, C7=O8

C4=N5 E: P2 and O6 on opposite sides

SMILES: CP(C)/C=N/OC(=O)CC(F)F